**Effects of one substituent, calculated (gas phase, 298.15 K, ±2 kJ/mol)**

Bond dissociation enthalpy:

{"substituent": "4-pyridyl", "molecule": "C[Si](C)(C)CC=C=Cc1ccncc1", "product": "C[Si](C)(C)[CH]C=C=Cc1ccncc1 + [H]", "bond_dissociation_enthalpy_kj_per_mol": 362.6}
{"substituent": "aminomethyl", "molecule": "C[Si](C)(C)CC=C=CCN", "product": "C[Si](C)(C)[CH]C=C=CCN + [H]", "bond_dissociation_enthalpy_kj_per_mol": 363.4}
{"substituent": "hydroxy", "molecule": "C[Si](C)(C)CC=C=CO", "product": "C[Si](C)(C)[CH]C=C=CO + [H]", "bond_dissociation_enthalpy_kj_per_mol": 362.8}
{"substituent": "methoxymethyl", "molecule": "COCC=C=CC[Si](C)(C)C", "product": "COCC=C=C[CH][Si](C)(C)C + [H]", "bond_dissociation_enthalpy_kj_per_mol": 368.1}
{"substituent": "H", "molecule": "C=C=CC[Si](C)(C)C", "product": "C=C=C[CH][Si](C)(C)C + [H]", "bond_dissociation_enthalpy_kj_per_mol": 362.8}

Oxime formation with NO:

{"substituent": "difluoromethyl", "molecule": "Cc1ccc(CC(=O)CC(F)F)cc1", "product": "Cc1ccc(CC(CC(F)F)=NO)cc1 + O", "reaction_enthalpy_kj_per_mol": -52.1}
{"substituent": "H", "molecule": "CC(=O)Cc1ccc(C)cc1", "product": "CC(Cc1ccc(C)cc1)=NO + O", "reaction_enthalpy_kj_per_mol": -47.6}
{"substituent": "cyano", "molecule": "Cc1ccc(CC(=O)CC#N)cc1", "product": "Cc1ccc(CC(CC#N)=NO)cc1 + O", "reaction_enthalpy_kj_per_mol": -47.2}
{"substituent": "carbamoyl", "molecule": "Cc1ccc(CC(=O)CC(N)=O)cc1", "product": "Cc1ccc(CC(CC(N)=O)=NO)cc1 + O", "reaction_enthalpy_kj_per_mol": -50.8}
{"substituent": "cyclobutyl", "molecule": "Cc1ccc(CC(=O)CC2CCC2)cc1", "product": "Cc1ccc(CC(CC2CCC2)=NO)cc1 + O", "reaction_enthalpy_kj_per_mol": -44.8}

Proton affinity:

{"substituent": "difluoromethyl", "molecule": "C#CCCSSCC(F)F", "product": "C#CCC[SH+]SCC(F)F", "proton_affinity_kj_per_mol": 812.1}
{"substituent": "propargyl", "molecule": "C#CCCSSCCC#C", "product": "C#CCCS[SH+]CCC#C", "proton_affinity_kj_per_mol": 834.2}
{"substituent": "4-methoxyphenyl", "molecule": "C#CCCSSCc1ccc(OC)cc1", "product": "C#CCC[SH+]SCc1ccc(OC)cc1", "proton_affinity_kj_per_mol": 847.7}
{"substituent": "H", "molecule": "C#CCCSSC", "product": "C#CCC[SH+]SC", "proton_affinity_kj_per_mol": 822.2}
{"substituent": "trifluoromethoxy", "molecule": "C#CCCSSCOC(F)(F)F", "product": "C#CCC[SH+]SCOC(F)(F)F", "proton_affinity_kj_per_mol": 793.8}